Computed bond strengths (isolated molecules, 298.15 K, some bonds left out, from a machine-learned potential, ±2 kJ/mol)

COCc1ncccc1CO

bond: radicals formed; bond dissociation enthalpy (kJ/mol)
C-O: C[O] + [CH2]c1ncccc1CO; 320.8
C-H: COCc1ncccc1[CH]O + [H]; 340.5
C-O: [CH2]c1cccnc1COC + [OH]; 352.2
C-O: [CH3] + [O]Cc1ncccc1CO; 354.9
C-H: CO[CH]c1ncccc1CO + [H]; 358.3
C-C: [CH2]OC + OCc1[c]nccc1; 407.1
C-H: [CH2]OCc1ncccc1CO + [H]; 407.9
C-C: COCc1[c]cccn1 + [CH2]O; 429.0
O-H: COCc1ncccc1C[O] + [H]; 447.6
C-H: COCc1n[c]ccc1CO + [H]; 450.7
C-H: COCc1ncc[c]c1CO + [H]; 469.8
C-H: COCc1nc[c]cc1CO + [H]; 473.8

O=[N+]([O-])c1ccc(-c2ccc([SiH3])cc2)cc1

C-N: O=[N+][O-] + [SiH3]c1ccc(-c2cc[c]cc2)cc1; 309.4
Si-H: O=[N+]([O-])c1ccc(-c2ccc([SiH2])cc2)cc1 + [H]; 376.8
C-Si: O=[N+]([O-])c1ccc(-c2cc[c]cc2)cc1 + [SiH3]; 410.9
C-H: O=[N+]([O-])c1ccc(-c2c[c]c([SiH3])cc2)cc1 + [H]; 466.3
C-H: O=[N+]([O-])c1ccc(-c2[c]cc([SiH3])cc2)cc1 + [H]; 470.2
C-H: O=[N+]([O-])c1c[c]c(-c2ccc([SiH3])cc2)cc1 + [H]; 474.0
C-H: O=[N+]([O-])c1[c]cc(-c2ccc([SiH3])cc2)cc1 + [H]; 483.3
C-C: O=[N+]([O-])c1cc[c]cc1 + [SiH3]c1cc[c]cc1; 496.7

CC(C)(CC=O)c1ccccc1

C-C: C[C](C)c1ccccc1 + [CH2]C=O; 285.1
C-C: [CH3] + C[C](CC=O)c1ccccc1; 315.3
C-C: [CH2]C(C)(C)c1ccccc1 + [CH]=O; 349.0
C-H: CC(C)(C[C]=O)c1ccccc1 + [H]; 373.3
C-H: CC(C)([CH]C=O)c1ccccc1 + [H]; 383.6
C-C: C[C](C)CC=O + [c]1ccccc1; 406.9
C-H: [CH2]C(C)(CC=O)c1ccccc1 + [H]; 429.2
C-H: CC(C)(CC=O)c1[c]cccc1 + [H]; 465.3
C-H: CC(C)(CC=O)c1c[c]ccc1 + [H]; 470.7
C-H: CC(C)(CC=O)c1cc[c]cc1 + [H]; 473.2

O=Cc1ncc(S)cn1

S-H: O=Cc1ncc([S])cn1 + [H]; 343.3
C-S: O=Cc1nc[c]cn1 + [SH]; 372.7
C-H: O=[C]c1ncc(S)cn1 + [H]; 385.3
C-C: [CH]=O + Sc1cn[c]nc1; 386.5
C-H: O=Cc1n[c]c(S)cn1 + [H]; 449.3

CC(C)COc1cccc(C(N)=O)c1

C-O: [CH2]C(C)C + NC(=O)c1cccc([O])c1; 289.8
C-C: C[CH]C + [CH2]Oc1cccc(C(N)=O)c1; 366.7
C-C: [CH3] + C[CH]COc1cccc(C(N)=O)c1; 375.9
C-H: CC(C)[CH]Oc1cccc(C(N)=O)c1 + [H]; 406.3
C-N: CC(C)COc1cccc([C]=O)c1 + [NH2]; 410.5
C-H: C[C](C)COc1cccc(C(N)=O)c1 + [H]; 410.8
C-C: CC(C)COc1c[c]ccc1 + N[C]=O; 422.3
C-H: [CH2]C(C)COc1cccc(C(N)=O)c1 + [H]; 427.0
C-O: CC(C)C[O] + NC(=O)c1c[c]ccc1; 430.4
N-H: CC(C)COc1cccc(C([NH])=O)c1 + [H]; 462.3
C-H: CC(C)COc1cc[c]c(C(N)=O)c1 + [H]; 467.9
C-H: CC(C)COc1[c]c(C(N)=O)ccc1 + [H]; 467.9
C-H: CC(C)COc1c[c]cc(C(N)=O)c1 + [H]; 471.9
C-H: CC(C)COc1[c]ccc(C(N)=O)c1 + [H]; 474.9

COC(O)CC(F)F

C-O: [CH3] + [O]C(O)CC(F)F; 354.8
C-O: C[O] + O[CH]CC(F)F; 377.0
C-C: CO[CH]O + [CH2]C(F)F; 384.3
C-H: CO[C](O)CC(F)F + [H]; 401.8
C-C: [CH2]C(O)OC + F[CH]F; 406.9
C-H: [CH2]OC(O)CC(F)F + [H]; 408.2
C-O: CO[CH]CC(F)F + [OH]; 414.2
C-H: COC(O)C[C](F)F + [H]; 430.2
C-H: COC(O)[CH]C(F)F + [H]; 432.6
O-H: COC([O])CC(F)F + [H]; 446.5
C-F: COC(O)C[CH]F + [F]; 509.8

OC1CNCCO1

C-H: OC1[CH]NCCO1 + [H]; 392.6
C-H: O[C]1CNCCO1 + [H]; 399.1
N-H: OC1C[N]CCO1 + [H]; 403.2
C-H: OC1CNC[CH]O1 + [H]; 406.6
C-O: [OH] + [CH]1CNCCO1; 421.8
O-H: [O]C1CNCCO1 + [H]; 434.9

CC(=O)ONCF

N-O: CC([O])=O + [NH]CF; 238.3
C-O: C[C]=O + [O]NCF; 303.1
C-N: CC(=O)O[NH] + [CH2]F; 340.7
N-H: CC(=O)O[N]CF + [H]; 388.4
C-C: [CH3] + O=[C]ONCF; 399.5
C-H: [CH2]C(=O)ONCF + [H]; 413.1
C-H: CC(=O)ON[CH]F + [H]; 419.8
C-F: [CH2]NOC(C)=O + [F]; 472.9